Enthalpies of isomers (computed, gas phase, 298.15 K):

C13H21N5O5Si (±0.015 eV):

isomer: enthalpy above the lowest of these (eV)
C/C(=N\O)[C@@](N)(C[Si](C)(C)C)NC(=O)c1ncc(O)cc1[N+](=O)[O-]: 0.000
C/C(=N/O)[C@@](N)(C[Si](C)(C)C)NC(=O)c1ncc(O)cc1[N+](=O)[O-]: 0.061

C8H10FN (±0.02 eV):

Nc1cccc(CCF)c1: 0.000
Cc1cccc(NCF)c1: 0.033
N[C@@H](CF)c1ccccc1: 0.177
NCCc1cccc(F)c1: 0.183
CCNc1cccc(F)c1: 0.213
CCc1ncccc1CF: 0.262

C9H19N3O (±0.01 eV):

CC(=O)[C@@]1(N)[C@H](N)CCN1C(C)C: 0.000
CC(=O)[C@@]1(N)[C@@H](N)CCN1C(C)C: 0.119

C7H8O3S (±0.009 eV):

C#C/C(O)=C/C(=O)C[S@@](C)=O: 0.000
C#C/C(O)=C\C(=O)C[S@@](C)=O: 0.405

C11H16O (±0.01 eV):

C#C[C@@H](/C=C/C(C)(C)C)OC=C: 0.000
C#C[C@@H](/C=C\C(C)(C)C)OC=C: 0.188

C12H18N4OSSi (±0.04 eV):

C[Si](C)(C)CCOc1cccc(Sc2nn[nH]n2)c1: 0.000
C[Si](C)(C)C[C@@H](c1nnno1)[C@H]1Cc2csnc2C1: 0.268

C5H10O5S (±0.02 eV):

CS(=O)(=O)COC(=O)CCO: 0.000
CS(=O)(=O)[C@@H](O)CC(=O)CO: 0.214
C=CC[C@@H](O)COS(=O)(=O)O: 0.309

C5H7N3O (±0.018 eV):

CCc1ncnc(O)n1: 0.000
Cc1nc[nH]c1/C=N\O: 1.822
OCCc1cncnn1: 1.933
NCOc1ccnnc1: 2.022
CN(O)c1ncccn1: 2.154